Calculated forces (±0.9 kJ/mol/Å), one bond to hydrogen stretched or pressed. Atoms in the order of the SMILES, hydrogens last

molecule,bond,relaxed length (Å),length (Å),"force on H, away from its neighbour (kJ/mol/Å)",energy above the relaxed shape (kJ/mol)
CC(=O)NC[C@@H](N)C(=O)O,C1–H12,1.086,0.956,625.9,36.0